Calculated effects of one substituent (isolated molecules, 298.15 K, from a machine-learned potential, ±0.5 kcal/mol)

**Bond dissociation enthalpy**

substituent      molecule                      product                               bond dissociation enthalpy (kcal/mol)
ethynyl          C#CCC(C)C[N+](=O)[O-]         C#C[CH2] + C[CH]C[N+](=O)[O-]         77.7
methylthio       CSCC(C)C[N+](=O)[O-]          [CH2]SC + C[CH]C[N+](=O)[O-]          81.1
acetamido        CC(=O)NCC(C)C[N+](=O)[O-]     [CH2]NC(C)=O + C[CH]C[N+](=O)[O-]     84.1
methoxycarbonyl  COC(=O)CC(C)C[N+](=O)[O-]     [CH2]C(=O)OC + C[CH]C[N+](=O)[O-]     85.4
isopropyl        CC(C)CC(C)C[N+](=O)[O-]       [CH2]C(C)C + C[CH]C[N+](=O)[O-]       88.0
bromo            CC(CBr)C[N+](=O)[O-]          C[CH]C[N+](=O)[O-] + [CH2]Br          88.2
H                CC(C)C[N+](=O)[O-]            [CH3] + C[CH]C[N+](=O)[O-]            88.9
methylsulfonyl   CC(C[N+](=O)[O-])CS(C)(=O)=O  C[CH]C[N+](=O)[O-] + [CH2]S(C)(=O)=O  91.0

substituent  molecule                              product                                       bond dissociation enthalpy (kcal/mol)
tert-butyl   CC(C)(C)c1ccc2nc(C(N)=O)[nH]c2c1      CC(C)(C)c1[c]c2[nH]c(C(N)=O)nc2cc1 + [H]      112.6
aminomethyl  NCc1ccc2nc(C(N)=O)[nH]c2c1            NCc1[c]c2[nH]c(C(N)=O)nc2cc1 + [H]            113.8
vinyl        C=Cc1ccc2nc(C(N)=O)[nH]c2c1           C=Cc1[c]c2[nH]c(C(N)=O)nc2cc1 + [H]           113.8
methyl       Cc1ccc2nc(C(N)=O)[nH]c2c1             Cc1[c]c2[nH]c(C(N)=O)nc2cc1 + [H]             114.0
amino        NC(=O)c1nc2ccc(N)cc2[nH]1             NC(=O)c1nc2ccc(N)[c]c2[nH]1 + [H]             114.7
chloro       NC(=O)c1nc2ccc(Cl)cc2[nH]1            NC(=O)c1nc2ccc(Cl)[c]c2[nH]1 + [H]            115.7
fluoro       NC(=O)c1nc2ccc(F)cc2[nH]1             NC(=O)c1nc2ccc(F)[c]c2[nH]1 + [H]             116.6
nitro        NC(=O)c1nc2ccc([N+](=O)[O-])cc2[nH]1  NC(=O)c1nc2ccc([N+](=O)[O-])[c]c2[nH]1 + [H]  116.6

**Deprotonation enthalpy**

substituent  molecule             product                 deprotonation enthalpy (kcal/mol)
carboxy      NCNC(=O)NCC(=O)O     NCNC(=O)[N-]CC(=O)O     337.5
mercapto     NCNC(=O)NCS          NCNC(=O)[N-]CS          348.7
methylthio   CSCNC(=O)NCN         CSC[N-]C(=O)NCN         350.7
acetoxy      CC(=O)OCNC(=O)NCN    CC(=O)OC[N-]C(=O)NCN    351.2
ethynyl      C#CCNC(=O)NCN        C#CC[N-]C(=O)NCN        351.5
hydroxy      NCNC(=O)NCO          NCNC(=O)[N-]CO          351.9
benzyl       NCNC(=O)NCCc1ccccc1  NCNC(=O)[N-]CCc1ccccc1  354.8
ethyl        CCCNC(=O)NCN         CCC[N-]C(=O)NCN         357.3